**Heats of reaction, computed (gas phase, 298.15 K, machine-learned potential, ±0.8 kcal/mol)**

| reaction | heat of reaction (kcal/mol) | ΔG (kcal/mol) |
| --- | --- | --- |
| CC(=O)OCOC(=O)CC(=O)O + CN = CNC(=O)CC(=O)OCOC(C)=O + O | -8.7 | -8.4 |
| CC(=O)OCOC(=O)CC(=O)O + ClCl = CC(=O)OC(Cl)OC(=O)CC(=O)O + Cl | -26.3 | -26.1 |
| CC(=O)OCOC(=O)CC(=O)O + O = CC(=O)O + O=C(O)CC(=O)OCO | -0.8 | -2.7 |
| CC(=O)OCOC(=O)CC(=O)O = CC(=O)OCOC(C)=O + O=C=O | -9.7 | -21.3 |
| O=C(Cc1ccccc1)C[N+](=O)[O-] + ClCl = O=C(C[N+](=O)[O-])C(Cl)c1ccccc1 + Cl | -25.4 | -24.6 |
| O=C(Cc1ccccc1)C[N+](=O)[O-] + ClCl = O=C(Cc1cccc(Cl)c1)C[N+](=O)[O-] + Cl | -28.8 | -28.2 |
| O=C(Cc1ccccc1)C[N+](=O)[O-] + O[N+](=O)[O-] = O=C(Cc1ccccc1[N+](=O)[O-])C[N+](=O)[O-] + O | -28.9 | -26.9 |
| O=C(Cc1ccccc1)C[N+](=O)[O-] + C#N = N#CC(O)(Cc1ccccc1)C[N+](=O)[O-] | -12.9 | -0.9 |